## Calculated conformers of CS[C@H]1S[C@H](N(C)C)CC[C@H]1NC(=O)[C@@H]1CC[C@@H]2CCC[C@@H]2C1 (isolated molecules, atoms numbered as in the SMILES, hydrogens last, machine-learned potential, ±0.004 eV)

conformer,shape,ΔE (eV)
1,C1-S2-C3-S4 75°; S4-C5-N6-C7 -173°; C10-C11-N12-C13 -90°; C11-N12-C13-O14 7°; N12-C13-C15-C16 -146°,0.000
2,C1-S2-C3-S4 67°; S4-C5-N6-C7 -67°; C10-C11-N12-C13 -71°; C11-N12-C13-O14 0°; N12-C13-C15-C16 -93°,0.047
3,C1-S2-C3-S4 75°; S4-C5-N6-C7 -173°; C10-C11-N12-C13 -79°; C11-N12-C13-O14 1°; N12-C13-C15-C16 107°,0.059
4,C1-S2-C3-S4 -63°; S4-C5-N6-C7 -66°; C10-C11-N12-C13 -77°; C11-N12-C13-O14 -2°; N12-C13-C15-C16 169°,0.124
5,C1-S2-C3-S4 74°; S4-C5-N6-C7 65°; C10-C11-N12-C13 -77°; C11-N12-C13-O14 -4°; N12-C13-C15-C16 -82°,0.149